Enthalpies of isomers of C18H25F3N2O (calculated, gas phase, 298.15 K, ±0.015 eV)

{"isomer": "C[C@@H]([C@@H]1CCCc2ccccc2N1)[C@H]1CC[C@H](C(F)(F)F)[C@H](O)N1", "enthalpy_above_the_lowest_of_these_ev": 0.000}
{"isomer": "C[C@@H]([C@H]1CCCc2ccccc2N1)[C@H]1CC[C@@H](C(F)(F)F)[C@@H](O)N1", "enthalpy_above_the_lowest_of_these_ev": 0.161}
{"isomer": "C[C@@H]([C@@H]1CCCc2ccccc2N1)[C@@H]1CC[C@@H](C(F)(F)F)[C@H](O)N1", "enthalpy_above_the_lowest_of_these_ev": 0.167}
{"isomer": "C[C@@H]([C@@H]1CCCc2ccccc2N1)[C@@H]1CC[C@@H](C(F)(F)F)[C@@H](O)N1", "enthalpy_above_the_lowest_of_these_ev": 0.200}